## Dissociation curves (computed, isolated molecules, molecules kept rigid in the shapes that they have in contact, zero with the same shapes far apart, from a machine-learned potential, ±0.004 eV)

### OCC([SiH3])CO and ethylene, C=C, H···C

distance (Å): interaction energy (eV)
2.04: -0.075
2.24: -0.142
2.44: -0.156
2.64: -0.147
2.84: -0.128
3.14: -0.098
3.44: -0.073
3.94: -0.044
4.44: -0.027
5.44: -0.012
6.44: -0.006
8.44: -0.002

### C[P@@H]CCO and aniline, Nc1ccccc1, H···N

1.58: -0.182
1.78: -0.345
1.98: -0.381
2.18: -0.362
2.38: -0.320
2.68: -0.250
2.98: -0.188
3.48: -0.113
3.98: -0.067
4.98: -0.025
5.98: -0.009
7.98: -0.002

### formate, O=C[O-] and cyclohexane, C1CCCCC1, O···C

2.99: -0.292
3.19: -0.398
3.39: -0.424
3.59: -0.408
3.79: -0.373
4.09: -0.310
4.39: -0.251
4.89: -0.171
5.39: -0.117
6.39: -0.058
7.39: -0.031
9.39: -0.013

### CC=C=CC#N and acetaldehyde, CC=O, N···C

2.76: -0.173
2.96: -0.231
3.16: -0.245
3.36: -0.237
3.56: -0.221
3.86: -0.192
4.16: -0.165
4.66: -0.127
5.16: -0.097
6.16: -0.055
7.16: -0.032
9.16: -0.013

### trimethylamine, CN(C)C and acetamide, CC(N)=O, N···H

1.55: -0.170
1.75: -0.380
1.95: -0.427
2.15: -0.401
2.35: -0.348
2.65: -0.262
2.95: -0.189
3.45: -0.108
3.95: -0.063
4.95: -0.024
5.95: -0.010
7.95: -0.002

### C/N=C/Cl and hydrogen bromide, Br, N···Br

2.90: -0.143
3.10: -0.273
3.30: -0.302
3.50: -0.285
3.70: -0.250
4.00: -0.193
4.30: -0.144
4.80: -0.087
5.30: -0.054
6.30: -0.024
7.30: -0.012
9.30: -0.005